# Computed reaction thermochemistry (isolated molecules, 298.15 K, ±3 kJ/mol)

reaction	type	reaction enthalpy (kJ/mol)	Gibbs energy of reaction (kJ/mol)	log10 K
C=CN1CCN(C)CC1 + BrBr = CN1CCN(C(Br)CBr)CC1	addition of bromine to the C=C bond	-127.3	-80.9	14.2
C=CN1CCN(C)CC1 + [H][H] = CCN1CCN(C)CC1	hydrogenation of the C=C bond	-105.8	-70.3	12.3
C=CN1CCN(F)CC1 + ClCl = C=CN1CCN(F)CC1Cl + Cl	chlorination of a saturated carbon	-126.6	-124.5	21.8
C=CN1CCN(F)CC1 + Br = CC(Br)N1CCN(F)CC1	addition of hydrogen bromide to the C=C bond	-83.8	-39.2	6.9
CCN1CCN(N)CC1 + ClCl = CCN1CCN(N)CC1Cl + Cl	chlorination of a saturated carbon	-136.4	-132.5	23.2
CCN1CCN(N)CC1 + C = CC + CN1CCN(N)CC1	exchange of groups with methane	14.5	11.6	-2.0
CN(C)N1CCNCC1 + ClCl = CN(C)N1CCNCC1Cl + Cl	chlorination of a saturated carbon	-125.6	-124.0	21.7
CN(C)N1CCNCC1 + ClCl = CN(C)N1CCNC(Cl)C1 + Cl	chlorination of a saturated carbon	-146.7	-144.9	25.4